Reaction energies (calculated, isolated molecules, 298.15 K, machine-learned potential, ±0.7 kcal/mol):

reaction: ΔH (kcal/mol) | ΔG (kcal/mol)
- [SiH3]C1=NNCC1 + hydrogen ([H][H]) ⇌ [SiH3]C1CCNN1: -10.0 | -1.5
- CP(C)C(CC#N)c1ccccc1 + water (O) ⇌ CP(C)C(CC(N)=O)c1ccccc1: -18.2 | -6.8
- NCc1ccc(N)cn1 + nitric acid (O[N+](=O)[O-]) ⇌ NCc1cc([N+](=O)[O-])c(N)cn1 + water (O): -31.3 | -29.4